Computed conformers of C=C[C@@H](O)S/C=C\C(C)C (gas phase, atoms numbered as in the SMILES, hydrogens last, ±0.004 eV)

conformer: shape | relative energy (eV)
1: C1-C2-C3-O4 -5°; C2-C3-O4-H15 171°; C2-C3-S5-C6 -60°; C3-S5-C6-C7 179°; C6-C7-C8-C9 114° | 0.000
2: C1-C2-C3-O4 0°; C2-C3-O4-H15 68°; C2-C3-S5-C6 170°; C3-S5-C6-C7 -163°; C6-C7-C8-C9 122° | 0.008
3: C1-C2-C3-O4 124°; C2-C3-O4-H15 172°; C2-C3-S5-C6 -62°; C3-S5-C6-C7 154°; C6-C7-C8-C9 106° | 0.051
4: C1-C2-C3-O4 119°; C2-C3-O4-H15 67°; C2-C3-S5-C6 176°; C3-S5-C6-C7 -159°; C6-C7-C8-C9 -111° | 0.055
5: C1-C2-C3-O4 -137°; C2-C3-O4-H15 66°; C2-C3-S5-C6 172°; C3-S5-C6-C7 -159°; C6-C7-C8-C9 -103° | 0.060